Distorted molecules: calculated positions (Å), displacements from the relaxed shape (Å), forces (eV/Å, ±0.009) and work on the way back, half of force times distance (eV); atoms in the order of the SMILES, hydrogens last

## CO[C@H]1C[C@H]1Cc1ccccc1

C1: at (-0.473, -1.944, 3.126); moved by (-0.100, 0.001, 0.095); force (4.615, 1.726, 0.714); work (0.196)
O2: at (-0.251, -1.248, 1.811); moved by (0.045, -0.044, -0.019); force (-1.595, -1.656, 3.723); work (0.035)
C3: at (0.373, -0.143, 2.212); moved by (0.062, -0.175, 0.177); force (-9.621, 6.156, -2.617); work (1.069)
C4: at (1.642, 0.090, 2.236); moved by (-0.170, 0.003, 0.109); force (9.756, -5.027, -3.445); work (1.025)
C5: at (1.071, 0.529, 0.924); moved by (-0.023, -0.083, 0.020); force (-0.025, 7.989, 5.489); work (0.276)
C6: at (1.309, 0.060, -0.293); moved by (0.093, 0.190, 0.114); force (0.333, -7.473, -9.664); work (1.245)
C7: at (0.183, 0.445, -1.428); moved by (0.041, 0.181, -0.041); force (-4.021, -6.653, 10.442); work (0.899)
C8: at (0.299, 0.994, -2.540); moved by (-0.151, -0.007, -0.012); force (5.396, 1.876, -3.581); work (0.392)
C9: at (-0.572, 1.271, -3.489); moved by (-0.027, -0.111, -0.064); force (-3.541, -2.549, 3.740); work (-0.070)
C10: at (-1.861, 0.975, -3.135); moved by (0.006, -0.053, 0.051); force (-0.052, 0.223, -1.513); work (0.045)
C11: at (-2.234, 0.236, -2.031); moved by (-0.048, -0.057, 0.016); force (2.413, 0.341, 0.539); work (0.063)
C12: at (-1.139, -0.095, -1.133); moved by (0.052, -0.010, 0.022); force (-2.588, 1.579, -1.288); work (0.089)
H13: at (-0.807, -2.856, 2.852); moved by (0.076, 0.020, 0.050); force (-1.535, -2.857, -0.439); work (0.098)
H14: at (0.684, -2.115, 3.499); moved by (0.059, 0.044, 0.077); force (-2.875, 0.287, -0.438); work (0.095)
H15: at (-1.021, -1.436, 3.978); moved by (-0.081, -0.036, 0.187); force (0.307, -0.133, -1.642); work (0.164)
H16: at (-0.265, 0.906, 2.673); moved by (-0.003, 0.199, 0.013); force (1.015, -3.621, -0.818); work (0.367)
H17: at (2.226, 0.652, 2.769); moved by (-0.047, -0.132, -0.041); force (2.069, 3.875, 3.478); work (0.376)
H18: at (2.404, -0.830, 2.135); moved by (0.079, 0.026, 0.132); force (-1.957, 1.303, -0.200); work (0.074)
H19: at (1.048, 1.812, 0.681); moved by (0.015, 0.124, -0.128); force (-0.400, -3.273, 1.886); work (0.327)
H20: at (1.099, -1.259, -0.123); moved by (-0.066, -0.058, 0.087); force (0.913, 3.341, -1.038); work (0.172)
H21: at (2.336, 0.121, -1.027); moved by (0.141, 0.044, -0.184); force (-2.001, 0.150, 2.786); work (0.394)
H22: at (1.328, 1.070, -2.625); moved by (-0.152, -0.207, 0.094); force (2.353, 1.429, -1.554); work (0.400)
H23: at (-0.284, 1.889, -4.159); moved by (0.002, -0.062, 0.147); force (1.316, 3.625, -5.179); work (0.492)
H24: at (-2.526, 1.350, -3.842); moved by (0.116, 0.032, 0.039); force (-1.884, 0.298, -0.813); work (0.120)
H25: at (-3.308, 0.091, -1.937); moved by (-0.095, 0.079, -0.080); force (0.435, -0.546, 0.680); work (0.069)
H26: at (-1.579, -0.557, -0.268); moved by (-0.140, 0.098, 0.000); force (1.177, -0.409, 0.754); work (0.102)

Sum of the work: 8.514 eV. Energy above the relaxed shape: 8.868 eV

## C=CN[C@H](C=C)CC#N

C1: at (0.924, 2.237, -1.139); moved by (-0.012, -0.034, -0.002); force (0.716, 3.463, 0.205); work (0.063)
C2: at (0.740, 1.031, -1.585); moved by (-0.008, 0.008, 0.000); force (-0.381, -2.363, 0.211); work (0.008)
N3: at (0.516, -0.115, -0.823); moved by (-0.017, 0.005, 0.009); force (0.163, 0.003, 0.294); work (0.000)
C4: at (0.163, -0.013, 0.574); moved by (0.010, 0.002, 0.022); force (-0.775, -0.072, -0.035); work (0.004)
C5: at (0.264, -1.346, 1.304); moved by (-0.016, -0.014, 0.039); force (-0.330, 2.614, -0.828); work (0.032)
C6: at (0.863, -2.378, 0.805); moved by (-0.013, 0.038, 0.027); force (0.900, -2.828, -0.140); work (0.061)
C7: at (-1.264, 0.589, 0.753); moved by (0.008, 0.028, 0.027); force (-0.345, -1.540, -2.796); work (0.061)
C8: at (-2.278, -0.332, 0.069); moved by (-0.016, -0.023, -0.025); force (8.116, 8.047, 5.872); work (0.231)
N9: at (-2.963, -1.007, -0.425); moved by (0.043, 0.011, 0.011); force (-7.015, -6.912, -5.080); work (0.217)
H10: at (0.911, 2.532, -0.089); moved by (0.009, -0.005, 0.003); force (-0.081, -0.210, -0.361); work (0.000)
H11: at (1.167, 3.054, -1.862); moved by (0.005, 0.001, -0.018); force (-0.259, -0.929, 0.784); work (0.008)
H12: at (0.818, 0.809, -2.621); moved by (0.017, -0.016, 0.027); force (-0.033, -0.051, -0.738); work (0.010)
H13: at (0.041, -0.861, -1.302); moved by (-0.020, 0.000, 0.024); force (-0.028, 0.003, -0.072); work (0.001)
H14: at (0.818, 0.716, 1.040); moved by (-0.014, 0.020, 0.011); force (0.332, -0.028, 0.104); work (0.002)
H15: at (-0.192, -1.344, 2.256); moved by (-0.028, 0.020, 0.003); force (-0.348, -0.194, 0.977); work (-0.004)
H16: at (1.321, -2.434, -0.166); moved by (-0.020, -0.017, 0.031); force (0.058, 0.375, -0.176); work (0.006)
H17: at (0.921, -3.316, 1.369); moved by (-0.001, 0.010, 0.011); force (-0.092, 0.403, -0.133); work (-0.001)
H18: at (-1.526, 0.679, 1.752); moved by (-0.011, 0.010, -0.030); force (-0.469, 0.201, 1.919); work (0.025)
H19: at (-1.297, 1.559, 0.266); moved by (0.030, 0.016, 0.008); force (-0.129, 0.020, -0.008); work (0.002)

Sum of the work: 0.726 eV. Energy above the relaxed shape: 0.695 eV

## C#CC[C@H]1CC[C@@H](C(C)=O)C1

C1: at (-0.911, -0.129, -4.532); moved by (0.023, -0.019, -0.089); force (-0.491, 6.464, 15.050); work (0.737)
C2: at (-1.017, 0.496, -3.392); moved by (0.018, 0.089, -0.034); force (0.648, -3.839, -3.620); work (0.103)
C3: at (-1.066, 0.918, -1.845); moved by (0.082, -0.074, 0.178); force (-4.380, 9.570, -12.206); work (1.620)
C4: at (-0.954, 0.032, -0.932); moved by (-0.026, 0.066, -0.018); force (0.985, -11.150, 7.165); work (0.445)
C5: at (0.496, -0.627, -0.918); moved by (0.035, 0.035, -0.014); force (-4.424, -4.458, -1.674); work (0.144)
C6: at (0.445, -1.428, 0.438); moved by (-0.087, -0.131, -0.041); force (4.685, 10.458, -0.661); work (0.875)
C7: at (-0.052, -0.254, 1.352); moved by (0.064, -0.022, -0.054); force (-2.553, -0.925, -0.857); work (0.048)
C8: at (1.005, 0.612, 1.922); moved by (0.006, 0.004, -0.080); force (1.414, 3.964, -0.867); work (-0.047)
C9: at (1.630, 0.106, 3.215); moved by (-0.022, 0.052, -0.028); force (0.196, 0.568, 1.623); work (0.010)
O10: at (1.266, 1.762, 1.412); moved by (-0.104, 0.117, -0.086); force (-0.524, -4.052, 1.908); work (0.292)
C11: at (-1.088, 0.494, 0.518); moved by (-0.033, -0.083, 0.028); force (3.938, 2.776, -2.722); work (0.218)
H12: at (-0.930, -0.412, -5.398); moved by (-0.086, 0.141, 0.005); force (-0.132, -2.939, -8.988); work (0.224)
H13: at (-0.359, 1.737, -1.932); moved by (0.051, -0.055, -0.017); force (0.307, 0.239, 0.988); work (0.007)
H14: at (-2.151, 1.488, -1.928); moved by (-0.019, 0.037, -0.011); force (2.337, -1.142, 0.743); work (0.047)
H15: at (-1.703, -0.900, -1.143); moved by (-0.038, -0.066, -0.112); force (1.488, 2.015, 0.576); work (0.127)
H16: at (1.144, 0.145, -1.030); moved by (-0.070, 0.019, -0.039); force (2.454, 1.982, 0.195); work (0.071)
H17: at (0.486, -1.296, -1.894); moved by (-0.128, 0.077, -0.180); force (0.587, 1.168, 2.034); work (0.176)
H18: at (1.420, -1.519, 0.786); moved by (-0.126, 0.045, 0.004); force (2.060, -1.016, 0.330); work (0.152)
H19: at (0.043, -2.263, 0.381); moved by (0.109, -0.055, -0.121); force (-4.476, -7.250, -0.217); work (0.031)
H20: at (-0.657, -0.611, 2.147); moved by (-0.010, 0.107, -0.077); force (0.008, -0.769, 1.336); work (0.093)
H21: at (1.920, -0.953, 3.144); moved by (0.056, 0.055, 0.014); force (-0.322, 0.254, -0.097); work (0.003)
H22: at (2.551, 0.660, 3.586); moved by (-0.013, 0.059, 0.124); force (-1.294, -0.377, -0.823); work (0.054)
H23: at (0.836, 0.181, 4.065); moved by (-0.122, 0.024, -0.014); force (1.234, -0.151, -1.542); work (0.066)
H24: at (-0.797, 1.586, 0.400); moved by (-0.083, -0.028, -0.068); force (-0.258, -1.018, 0.790); work (0.002)
H25: at (-2.041, 0.485, 0.818); moved by (0.041, -0.082, -0.033); force (-3.488, -0.371, 1.536); work (0.082)

Sum of the work: 5.581 eV. Energy above the relaxed shape: 5.278 eV